## Calculated enthalpies of isomers (isolated molecules, 298.15 K, machine-learned potential, ±1.1 kJ/mol)

### C6H12N2O2

isomer            relative enthalpy (kJ/mol)
CC(=O)NC/C=N\CCO  19.0
CC(=O)NC/C=N/CCO  0.0

### C5H10OS

isomer                 relative enthalpy (kJ/mol)
C=CCC[S@@](C)=O        113.9
CC(C)[C@@H]1O[C@@H]1S  88.0
CO/C(C)=C/SC           75.3
CCO[C@@H]1CCS1         74.2
CSC/C=C/CO             66.6
C/C=C/[C@@H](O)SC      48.0
CC[C@@H](O)/C=C/S      45.1
C=C(C)C[C@@H](O)S      37.8
CO[C@@H]1CCCS1         18.4
CCCOC(C)=S             8.7
C[C@@H]1CO[C@H](C)S1   4.7
CC(C)(S)CC=O           0.0